Calculated acidities (gas phase, 298.15 K, ±0.4 kcal/mol):

C=CCC(C)CS:

ion formed     atom  deprotonation enthalpy (kcal/mol)
C=CCC(C)C[S-]  S     351.5

C=CCCCCN:

ion formed    atom  deprotonation enthalpy (kcal/mol)
C=CCCCC[NH-]  N     395.0